Bonds broken and formed, computed (gas phase, 298.15 K, bond dissociation enthalpies in kcal/mol, ±0.5 kcal/mol)

CCOC(=O)NCCl + O (water) -> CO (methanol) + COC(=O)NCCl; broken C-C in CCOC(=O)NCCl 90.7, O-H in O (water) 118.6; formed C-O in CO (methanol) 91.8, C-H in COC(=O)NCCl 99.8; ΔH 209.3 - 191.6 = 17.7 kcal/mol